**Computed bond strengths (gas phase, 298.15 K, from a machine-learned potential, ±0.6 kcal/mol)**

C#Cc1cccc(S(=O)(=O)c2nncs2)c1:

bond: radicals formed; bond dissociation enthalpy (kcal/mol)
C-S: C#Cc1cccc([S](=O)=O)c1 + [c]1nncs1; 77.6
C-S: C#Cc1c[c]ccc1 + O=[S](=O)c1nncs1; 84.9
C-H: C#Cc1c[c]cc(S(=O)(=O)c2nncs2)c1 + hydrogen atom, [H]; 113.7
C-H: C#Cc1cccc(S(=O)(=O)c2nn[c]s2)c1 + hydrogen atom, [H]; 114.4
C-H: C#Cc1[c]ccc(S(=O)(=O)c2nncs2)c1 + hydrogen atom, [H]; 114.4
C-H: C#Cc1cc[c]c(S(=O)(=O)c2nncs2)c1 + hydrogen atom, [H]; 115.5
C-H: C#Cc1[c]c(S(=O)(=O)c2nncs2)ccc1 + hydrogen atom, [H]; 116.2
C-H: [C]#Cc1cccc(S(=O)(=O)c2nncs2)c1 + hydrogen atom, [H]; 132.2
C-C: [C]#C + O=S(=O)(c1c[c]ccc1)c1nncs1; 139.6

C#Cc1cccc(S(N)(=O)=O)c1:

N-S: C#Cc1cccc([S](=O)=O)c1 + amino radical, [NH2]; 76.7
C-S: C#Cc1c[c]ccc1 + N[S](=O)=O; 84.1
N-H: C#Cc1cccc(S([NH])(=O)=O)c1 + hydrogen atom, [H]; 106.1
C-H: C#Cc1c[c]cc(S(N)(=O)=O)c1 + hydrogen atom, [H]; 113.4
C-H: C#Cc1[c]ccc(S(N)(=O)=O)c1 + hydrogen atom, [H]; 114.4
C-H: C#Cc1cc[c]c(S(N)(=O)=O)c1 + hydrogen atom, [H]; 114.7
C-H: C#Cc1[c]c(S(N)(=O)=O)ccc1 + hydrogen atom, [H]; 115.5
C-H: [C]#Cc1cccc(S(N)(=O)=O)c1 + hydrogen atom, [H]; 131.9
C-C: [C]#C + NS(=O)(=O)c1c[c]ccc1; 139.6

C#Cc1cccc2c1CCCC2:

C-H: C#Cc1cccc2c1[CH]CCC2 + hydrogen atom, [H]; 85.2
C-H: C#Cc1cccc2c1CCC[CH]2 + hydrogen atom, [H]; 86.0
C-H: C#Cc1cccc2c1C[CH]CC2 + hydrogen atom, [H]; 98.6
C-H: C#Cc1cccc2c1CC[CH]C2 + hydrogen atom, [H]; 98.7
C-H: C#Cc1cc[c]c2c1CCCC2 + hydrogen atom, [H]; 112.4
C-H: C#Cc1c[c]cc2c1CCCC2 + hydrogen atom, [H]; 112.9
C-H: C#Cc1[c]ccc2c1CCCC2 + hydrogen atom, [H]; 113.8
C-H: [C]#Cc1cccc2c1CCCC2 + hydrogen atom, [H]; 129.6
C-C: [C]#C + [c]1cccc2c1CCCC2; 140.1

C#Cc1cccc2cc(CCn3cnc(OC)n3)ncc12:

C-O: C#Cc1cccc2cc(CCn3cnc([O])n3)ncc12 + methyl radical, [CH3]; 66.3
C-C: C#Cc1cccc2cc([CH2])ncc12 + [CH2]n1cnc(OC)n1; 75.2
C-N: C#Cc1cccc2cc(C[CH2])ncc12 + COC1=N[N]C=N1; 89.3
C-H: C#Cc1cccc2cc([CH]Cn3cnc(OC)n3)ncc12 + hydrogen atom, [H]; 90.4
C-H: C#Cc1cccc2cc(C[CH]n3cnc(OC)n3)ncc12 + hydrogen atom, [H]; 95.3
C-H: C#Cc1cccc2cc(CCn3cnc(O[CH2])n3)ncc12 + hydrogen atom, [H]; 98.5
C-C: C#Cc1cccc2c[c]ncc12 + [CH2]Cn1cnc(OC)n1; 105.2
C-H: C#Cc1cccc2cc(CCn3cnc(OC)n3)n[c]c12 + hydrogen atom, [H]; 106.8
C-O: C#Cc1cccc2cc(CCn3cn[c]n3)ncc12 + methoxy radical, C[O]; 110.1
C-H: C#Cc1c[c]cc2cc(CCn3cnc(OC)n3)ncc12 + hydrogen atom, [H]; 113.0
C-H: C#Cc1cc[c]c2cc(CCn3cnc(OC)n3)ncc12 + hydrogen atom, [H]; 113.9
C-H: C#Cc1cccc2[c]c(CCn3cnc(OC)n3)ncc12 + hydrogen atom, [H]; 114.0
C-H: C#Cc1[c]ccc2cc(CCn3cnc(OC)n3)ncc12 + hydrogen atom, [H]; 114.2
C-H: C#Cc1cccc2cc(CCn3[c]nc(OC)n3)ncc12 + hydrogen atom, [H]; 118.8
C-H: [C]#Cc1cccc2cc(CCn3cnc(OC)n3)ncc12 + hydrogen atom, [H]; 130.3
C-C: [C]#C + COc1ncn(CCc2cc3ccc[c]c3cn2)n1; 140.4